A relaxed molecule: calculated positions (Å); atoms in the order of the SMILES, hydrogens last

Positions:
O1 0.053 -1.232 0.354
C2 0.275 -0.062 -0.321
S3 -0.758 1.319 0.212
Br4 2.125 0.585 -0.106
H5 0.041 -1.037 1.298
H6 0.175 -0.264 -1.379
H7 -1.912 0.689 -0.057

Bonds of each atom but hydrogen, with their lengths:
O1: C2 1.369, H5 0.964
C2: O1 1.369, S3 1.805, Br4 1.972, H6 1.082
S3: C2 1.805, H7 1.342
Br4: C2 1.972

SMILES: O[C@@H](S)Br